Calculated positions (pm), a relaxed molecule. Atoms in the order of the SMILES, hydrogens last

# C#CC[C@@H](O)C(=O)CCCO

Double bond: C6=O7
Triple bond: C1#C2

C4 [C@@H]: H15, O5, C6 clockwise seen from C3

23
C#CC[C@@H](O)C(=O)CCCO
C 230.3 155.0 34.3
C 201.7 40.6 59.6
C 163.1 -96.9 90.5
C 29.6 -104.7 166.8
O 43.3 -50.1 294.6
C -81.3 -33.2 90.7
O -130.8 66.2 139.7
C -126.4 -90.5 -40.9
C -178.7 14.6 -137.9
C -72.0 116.3 -175.1
O 44.0 51.0 -225.5
H 256.9 255.9 14.6
H 157.8 -155.1 -1.5
H 239.0 -142.4 154.2
H 2.5 -210.6 174.7
H -12.2 29.2 295.0
H -45.1 -146.7 -86.6
H -204.9 -162.9 -16.9
H -213.4 -35.8 -228.2
H -263.5 67.1 -94.1
H -46.6 176.7 -87.9
H -110.7 183.2 -252.2
H 117.4 73.0 -167.6